Calculated bond dissociation enthalpies (gas phase, 298.15 K, ±1.8 kJ/mol)

C#CCCN=NC:

bond	radicals formed	bond dissociation enthalpy (kJ/mol)
C-N	C#CCCN=[N] + [CH3] (methyl radical)	225
C-N	C#CC[CH2] + CN=[N]	228
C-C	C#C[CH2] + [CH2]N=NC	279
C-H	C#CC[CH]N=NC + [H] (hydrogen atom)	362
C-H	C#CCCN=N[CH2] + [H] (hydrogen atom)	374
C-H	C#C[CH]CN=NC + [H] (hydrogen atom)	377
C-C	[C]#C + [CH2]CN=NC	524
C-H	[C]#CCCN=NC + [H] (hydrogen atom)	558

C#CCN=NC:

bond	radicals formed	bond dissociation enthalpy (kJ/mol)
C-N	C#C[CH2] + CN=[N]	169
C-N	C#CCN=[N] + [CH3] (methyl radical)	226
C-H	C#C[CH]N=NC + [H] (hydrogen atom)	336
C-H	C#CCN=N[CH2] + [H] (hydrogen atom)	372
C-C	[C]#C + [CH2]N=NC	462
C-H	[C]#CCN=NC + [H] (hydrogen atom)	559